Bond dissociation enthalpy by substituent, calculated (isolated molecules, 298.15 K, machine-learned potential, ±2 kJ/mol)

substituent	molecule	product	bond dissociation enthalpy (kJ/mol)
ethyl	CCCSCc1ccc(C#N)cc1	CCCS[CH]c1ccc(C#N)cc1 + [H]	344.3
H	CSCc1ccc(C#N)cc1	CS[CH]c1ccc(C#N)cc1 + [H]	344.8
allyl	C=CCCSCc1ccc(C#N)cc1	C=CCCS[CH]c1ccc(C#N)cc1 + [H]	345.1
benzyl	N#Cc1ccc(CSCCc2ccccc2)cc1	N#Cc1ccc([CH]SCCc2ccccc2)cc1 + [H]	345.6
propynyl	CC#CCSCc1ccc(C#N)cc1	CC#CCS[CH]c1ccc(C#N)cc1 + [H]	351.5
formyl	N#Cc1ccc(CSCC=O)cc1	N#Cc1ccc([CH]SCC=O)cc1 + [H]	360.5

substituent	molecule	product	bond dissociation enthalpy (kJ/mol)
amino	CC(C)c1ccc(N)[nH]1	CC(C)c1[c]cc(N)[nH]1 + [H]	496.0
dimethylphosphino	CC(C)c1ccc(P(C)C)[nH]1	CC(C)c1[c]cc(P(C)C)[nH]1 + [H]	496.1
cyclopropyl	CC(C)c1ccc(C2CC2)[nH]1	CC(C)c1[c]cc(C2CC2)[nH]1 + [H]	496.4
trimethylsilyl	CC(C)c1ccc([Si](C)(C)C)[nH]1	CC(C)c1[c]cc([Si](C)(C)C)[nH]1 + [H]	497.4
silyl	CC(C)c1ccc([SiH3])[nH]1	CC(C)c1[c]cc([SiH3])[nH]1 + [H]	497.7
mercapto	CC(C)c1ccc(S)[nH]1	CC(C)c1[c]cc(S)[nH]1 + [H]	498.3
4-chlorophenyl	CC(C)c1ccc(-c2ccc(Cl)cc2)[nH]1	CC(C)c1[c]cc(-c2ccc(Cl)cc2)[nH]1 + [H]	498.6
H	CC(C)c1ccc[nH]1	CC(C)c1[c]cc[nH]1 + [H]	498.6
bromo	CC(C)c1ccc(Br)[nH]1	CC(C)c1[c]cc(Br)[nH]1 + [H]	498.8
hydroxymethyl	CC(C)c1ccc(CO)[nH]1	CC(C)c1[c]cc(CO)[nH]1 + [H]	499.0
chloro	CC(C)c1ccc(Cl)[nH]1	CC(C)c1[c]cc(Cl)[nH]1 + [H]	499.2
methylsulfonyl	CC(C)c1ccc(S(C)(=O)=O)[nH]1	CC(C)c1[c]cc(S(C)(=O)=O)[nH]1 + [H]	499.3

substituent	molecule	product	bond dissociation enthalpy (kJ/mol)
vinyl	C=CNC(=S)NC(C)C	C=C[N]C(=S)NC(C)C + [H]	363.0
trifluoromethoxy	CC(C)NC(=S)NOC(F)(F)F	CC(C)NC(=S)[N]OC(F)(F)F + [H]	364.6
acetoxy	CC(=O)ONC(=S)NC(C)C	CC(=O)O[N]C(=S)NC(C)C + [H]	374.6
bromo	CC(C)NC(=S)NBr	CC(C)NC(=S)[N]Br + [H]	378.0
H	CC(C)NC(N)=S	CC(C)NC([NH])=S + [H]	402.9
cyanomethyl	CC(C)NC(=S)NCC#N	CC(C)NC(=S)[N]CC#N + [H]	404.7
aminomethyl	CC(C)NC(=S)NCN	CC(C)NC(=S)[N]CN + [H]	413.7